Computed enthalpies of homolysis of CC(C)C1CC([N+](=O)[O-])OC1=O (gas phase, 298.15 K, from a machine-learned potential, ±0.02 eV)

bond: radicals formed; enthalpy of homolysis (eV)
C-H: [CH2]C(C)C1CC([N+](=O)[O-])OC1=O + hydrogen atom, [H]; 4.392
C-H: CC(C)C1[CH]C([N+](=O)[O-])OC1=O + hydrogen atom, [H]; 4.343
C-H: C[C](C)C1CC([N+](=O)[O-])OC1=O + hydrogen atom, [H]; 4.208
C-H: CC(C)C1C[C]([N+](=O)[O-])OC1=O + hydrogen atom, [H]; 4.155
C-H: CC(C)[C]1CC([N+](=O)[O-])OC1=O + hydrogen atom, [H]; 3.989
C-C: methyl radical, [CH3] + C[CH]C1CC([N+](=O)[O-])OC1=O; 3.867
C-C: isopropyl radical, C[CH]C + O=C1[CH]CC([N+](=O)[O-])O1; 3.664
C-N: CC(C)C1C[CH]OC1=O + O=[N+][O-]; 2.567